**Heats of reaction (calculated, gas phase, 298.15 K, ±3 kJ/mol)**

reaction	type	heat of reaction (kJ/mol)	ΔG (kJ/mol)	log10 K
Cc1ccccc1NN + chlorine, ClCl → Cc1cccc(Cl)c1NN + hydrogen chloride, Cl	chlorination of the aromatic ring	-113.9	-111.8	19.6
Cc1ccccc1NN + nitric acid, O[N+](=O)[O-] → Cc1cc([N+](=O)[O-])ccc1NN + water, O	nitration of the aromatic ring with nitric acid	-136.7	-131.3	23.0
Cc1ccccc1NN + chlorine, ClCl → NNc1ccccc1CCl + hydrogen chloride, Cl	chlorination of a saturated carbon	-118.8	-116.2	20.4
Cc1ccccc1NN + chlorine, ClCl → Cc1ccc(Cl)cc1NN + hydrogen chloride, Cl	chlorination of the aromatic ring	-125.1	-123.3	21.6
Cc1ccccc1NN + nitric acid, O[N+](=O)[O-] → Cc1cccc([N+](=O)[O-])c1NN + water, O	nitration of the aromatic ring with nitric acid	-114.3	-107.9	18.9
Cc1ccnc(NN)n1 + nitric acid, O[N+](=O)[O-] → Cc1nc(NN)ncc1[N+](=O)[O-] + water, O	nitration of the aromatic ring with nitric acid	-114.4	-108.3	19.0
Cc1ccnc(NN)n1 + chlorine, ClCl → Cc1nc(NN)ncc1Cl + hydrogen chloride, Cl	chlorination of the aromatic ring	-116.3	-113.2	19.8
Cc1ccnc(NN)n1 + chlorine, ClCl → NNc1nccc(CCl)n1 + hydrogen chloride, Cl	chlorination of a saturated carbon	-106.2	-102.6	18.0
Cc1ccnc(NN)n1 + nitric acid, O[N+](=O)[O-] → Cc1cc([N+](=O)[O-])nc(NN)n1 + water, O	nitration of the aromatic ring with nitric acid	-118.3	-115.6	20.3
Cc1ccnnc1 + chlorine, ClCl → Cc1cnnc(Cl)c1 + hydrogen chloride, Cl	chlorination of the aromatic ring	-123.0	-121.0	21.2
Cc1ccnnc1 + nitric acid, O[N+](=O)[O-] → Cc1ccnnc1[N+](=O)[O-] + water, O	nitration of the aromatic ring with nitric acid	-105.3	-98.0	17.2
Cc1ccnnc1 + chlorine, ClCl → ClCc1ccnnc1 + hydrogen chloride, Cl	chlorination of a saturated carbon	-105.3	-101.8	17.8
Cc1ccnnc1 + chlorine, ClCl → Cc1cnncc1Cl + hydrogen chloride, Cl	chlorination of the aromatic ring	-123.1	-119.0	20.8
Cc1ccnnc1 + nitric acid, O[N+](=O)[O-] → Cc1cnncc1[N+](=O)[O-] + water, O	nitration of the aromatic ring with nitric acid	-104.7	-96.2	16.8